Reaction thermochemistry, calculated (gas phase, 298.15 K, machine-learned potential, ±0.04 eV):

{"reaction": "O=C(O)C1CCCC(Cc2ccccc2)C1 -> c1ccc(CC2CCCCC2)cc1 + O=C=O", "heat_of_reaction_ev": -0.219, "gibbs_energy_of_reaction_ev": -0.691}
{"reaction": "O=C(O)C1CCCC(Cc2ccccc2)C1 + ClCl -> O=C(O)C1CCCC(Cc2ccc(Cl)cc2)C1 + Cl", "heat_of_reaction_ev": -1.279, "gibbs_energy_of_reaction_ev": -1.245}
{"reaction": "O=C(O)C1CCCC(O)C1 + ClCl -> O=C(O)C1CC(O)CC(Cl)C1 + Cl", "heat_of_reaction_ev": -1.375, "gibbs_energy_of_reaction_ev": -1.322}
{"reaction": "O=C(O)C1CCCC(O)C1 -> O=C1CCCC(C(=O)O)C1 + [H][H]", "heat_of_reaction_ev": 0.665, "gibbs_energy_of_reaction_ev": 0.269}
{"reaction": "O=C(O)C1CCCC(c2ccccc2)C1 -> c1ccc(C2CCCCC2)cc1 + O=C=O", "heat_of_reaction_ev": -0.226, "gibbs_energy_of_reaction_ev": -0.692}
{"reaction": "O=C(O)C1CCCC(c2ccccc2)C1 + CO -> COC(=O)C1CCCC(c2ccccc2)C1 + O", "heat_of_reaction_ev": -0.213, "gibbs_energy_of_reaction_ev": -0.158}